Calculated positions (Å), relaxed molecules. Atoms in no particular order

Positions:
C1 0.384 3.472 4.625
C2 0.056 -1.896 -1.055
H3 0.084 -2.549 -0.191
C4 -2.199 -1.348 0.757
C5 0.654 -1.475 -3.366
H6 1.184 -3.245 -2.277
H7 -0.129 3.807 5.515
H8 -0.744 2.143 1.513
H9 1.493 0.826 3.168
C10 0.678 -2.289 -2.234
C11 -0.640 0.142 -2.107
H12 1.404 -2.974 -4.710
O13 -2.061 -2.007 1.758
H14 -0.058 0.388 -4.153
H15 -1.155 1.093 -2.065
H16 -0.432 1.545 4.673
H17 1.581 2.470 2.539
C18 -0.104 1.340 1.868
H19 2.369 -1.504 -4.656
H20 1.033 4.180 4.127
H21 -1.890 0.635 0.104
H22 0.365 -0.698 1.733
C23 -0.018 -0.257 -3.285
C24 -0.260 0.112 1.376
H25 0.830 -1.508 -5.508
C26 1.350 -1.890 -4.631
H27 -3.029 -1.550 0.057
C28 -0.608 -0.672 -0.977
C29 0.899 1.708 2.923
C30 0.229 2.234 4.160
C31 -1.264 -0.237 0.320

Bonds of each atom but hydrogen, with their lengths:
C1: H7 1.081, H20 1.082, C30 1.332
C2: H3 1.083, C10 1.390, C28 1.395
C4: O13 1.206, H27 1.104, C31 1.516
C5: C10 1.394, C23 1.393, C26 1.502
C10: C2 1.390, C5 1.394, H6 1.083
C11: H15 1.082, C23 1.391, C28 1.393
O13: C4 1.206
C18: H8 1.086, C24 1.332, C29 1.501
C23: C5 1.393, C11 1.391, H14 1.082
C24: C18 1.332, H22 1.084, C31 1.498
C26: C5 1.502, H12 1.088, H19 1.090, H25 1.089
C28: C2 1.395, C11 1.393, C31 1.517
C29: H9 1.091, H17 1.092, C18 1.501, C30 1.502
C30: C1 1.332, H16 1.084, C29 1.502
C31: C4 1.516, H21 1.095, C24 1.498, C28 1.517

Double bonds: C1=C30, C4=O13, C18=C24
Aromatic bonds: C2:C10, C2:C28, C5:C10, C5:C23, C11:C23, C11:C28

SMILES: C=CC/C=C/[C@H](C=O)c1ccc(C)cc1

Atoms in the order of the SMILES: C1, C30, C29, C18, C24, C31, C4, O13, C28, C11, C23, C5, C26, C10, C2

Positions:
H1 -0.561 2.745 0.783
O2 -1.995 0.265 1.372
P3 -0.592 0.560 1.655
O4 -0.735 -1.702 -4.134
H5 1.282 -0.975 -1.346
H6 -2.128 0.369 -3.006
C7 1.149 -1.286 -2.378
O8 -1.239 -2.061 -1.723
C9 0.087 1.506 -0.849
H10 1.096 2.128 0.901
H11 1.653 -0.605 -3.057
C12 0.076 1.872 0.626
H13 -0.525 -2.132 2.453
N14 -1.042 0.893 -1.301
H15 1.415 2.043 3.299
H16 -0.476 0.980 -3.296
C17 0.938 1.154 3.707
H18 -0.735 -2.196 0.682
H19 1.550 0.279 3.503
C20 -0.043 -1.980 1.491
H21 0.841 -2.604 1.414
H22 0.805 1.273 4.776
H23 1.494 -2.309 -2.522
S24 -0.572 -1.324 -2.760
O25 -0.373 0.990 3.155
H26 -1.731 0.589 -0.622
O27 1.042 1.752 -1.562
O28 0.426 -0.615 1.370
C29 -1.105 0.390 -2.635

Bonds of each atom but hydrogen, with their lengths:
O2: P3 1.461
P3: O2 1.461, C12 1.796, O25 1.576, O28 1.581
O4: S24 1.434
C7: H5 1.086, H11 1.086, H23 1.089, S24 1.763
O8: S24 1.436
C9: C12 1.520, N14 1.362, O27 1.217
C12: H1 1.092, P3 1.796, C9 1.520, H10 1.087
N14: C9 1.362, H26 1.014, C29 1.427
C17: H15 1.088, H19 1.087, H22 1.084, O25 1.432
C20: H13 1.087, H18 1.086, H21 1.085, O28 1.448
S24: O4 1.434, C7 1.763, O8 1.436, C29 1.799
O25: P3 1.576, C17 1.432
O27: C9 1.217
O28: P3 1.581, C20 1.448
C29: H6 1.088, N14 1.427, H16 1.087, S24 1.799

Double bonds: O2=P3, O4=S24, O8=S24, C9=O27

SMILES: COP(=O)(CC(=O)NCS(C)(=O)=O)OC

Atoms in the order of the SMILES: C20, O28, P3, O2, C12, C9, O27, N14, C29, S24, C7, O8, O4, O25, C17

Positions:
C1 -1.464 0.787 -1.371
C2 0.843 -0.997 1.337
H3 3.345 -0.834 1.676
H4 3.308 -1.477 3.346
H5 -2.234 -1.194 -1.169
H6 -1.604 4.388 -2.797
H7 0.558 3.419 -2.076
C8 -0.351 2.840 -1.990
C9 3.144 -2.949 1.823
H10 -3.674 3.048 -2.607
O11 1.492 -1.305 2.485
H12 -0.812 -0.624 2.680
H13 0.641 1.121 -1.162
F14 4.489 -3.121 1.754
H15 2.714 -3.140 0.844
H16 -0.471 -1.087 -1.065
H17 -2.518 -0.296 1.081
F18 2.660 -3.867 2.695
C19 -2.675 1.339 -1.779
C20 -1.401 -0.605 -0.782
C21 2.887 -1.556 2.347
C22 -1.527 -0.534 0.710
C23 -1.565 3.385 -2.396
H24 -3.582 0.752 -1.706
C25 -2.728 2.632 -2.290
C26 -0.301 1.550 -1.478
O27 1.397 -0.973 0.263
C28 -0.569 -0.701 1.630

Bonds of each atom but hydrogen, with their lengths:
C1: C19 1.392, C20 1.513, C26 1.395
C2: O11 1.354, O27 1.209, C28 1.472
C8: H7 1.081, C23 1.391, C26 1.389
C9: F14 1.358, H15 1.086, F18 1.355, C21 1.510
O11: C2 1.354, C21 1.424
F14: C9 1.358
F18: C9 1.355
C19: C1 1.392, H24 1.083, C25 1.391
C20: C1 1.513, H5 1.091, H16 1.085, C22 1.499
C21: H3 1.087, H4 1.087, C9 1.510, O11 1.424
C22: H17 1.085, C20 1.499, C28 1.339
C23: H6 1.081, C8 1.391, C25 1.390
C25: H10 1.081, C19 1.391, C23 1.390
C26: C1 1.395, C8 1.389, H13 1.082
O27: C2 1.209
C28: C2 1.472, H12 1.080, C22 1.339

Double bonds: C2=O27, C22=C28
Aromatic bonds: C1:C19, C1:C26, C8:C23, C8:C26, C19:C25, C23:C25

SMILES: O=C(/C=C\Cc1ccccc1)OCC(F)F

Atoms in the order of the SMILES: O27, C2, C28, C22, C20, C1, C19, C25, C23, C8, C26, O11, C21, C9, F14, F18

Positions:
O1 1.907 0.789 2.320
H2 -1.761 0.845 0.083
C3 1.835 -0.712 -0.178
H4 -2.785 -2.012 -0.432
O5 0.494 1.298 -0.159
H6 -3.702 0.289 1.383
H7 -3.014 0.818 -2.012
H8 1.567 1.472 1.733
C9 -2.059 0.285 -1.977
H10 3.020 1.072 -0.240
H11 1.667 -1.569 0.475
O12 -0.493 -0.706 -0.419
C13 -2.795 -1.021 0.007
H14 3.956 -0.401 -0.061
H15 3.951 0.955 2.009
O16 -1.026 1.028 -2.586
H17 -4.434 -1.404 1.271
C18 3.043 0.102 0.259
H19 3.291 -0.662 2.255
C20 -3.691 -0.697 0.935
H21 -2.163 -0.634 -2.554
H22 -0.680 1.649 -1.939
H23 1.976 -1.111 -1.185
C24 -1.783 -0.061 -0.522
C25 0.564 0.090 -0.236
C26 3.113 0.296 1.765

Bonds of each atom but hydrogen, with their lengths:
O1: H8 0.963, C26 1.416
C3: H11 1.090, C18 1.521, H23 1.092, C25 1.504
O5: C25 1.212
C9: H7 1.094, O16 1.411, H21 1.090, C24 1.521
O12: C24 1.446, C25 1.336
C13: H4 1.084, C20 1.330, C24 1.492
O16: C9 1.411, H22 0.961
C18: C3 1.521, H10 1.091, H14 1.090, C26 1.520
C20: H6 1.083, C13 1.330, H17 1.079
C24: H2 1.090, C9 1.521, O12 1.446, C13 1.492
C25: C3 1.504, O5 1.212, O12 1.336
C26: O1 1.416, H15 1.094, C18 1.520, H19 1.091

Double bonds: O5=C25, C13=C20

SMILES: C=C[C@H](CO)OC(=O)CCCO

Atoms in the order of the SMILES: C20, C13, C24, C9, O16, O12, C25, O5, C3, C18, C26, O1